Calculated bond dissociation enthalpies of CN=C(C)O (isolated molecules, 298.15 K, ±0.4 kcal/mol)

| bond | radicals formed | bond dissociation enthalpy (kcal/mol) |
| --- | --- | --- |
| C-N | [CH3] + CC(=[N])O | 79.3 |
| C-C | CN=[C]O + [CH3] | 95.1 |
| C-O | C[C]=NC + [OH] | 105.1 |
| C-H | [CH2]N=C(C)O + [H] | 88.9 |
| C-H | [CH2]C(O)=NC + [H] | 94.6 |
| O-H | CN=C(C)[O] + [H] | 93.9 |